Calculated conformers (gas phase, atoms numbered as in the SMILES, hydrogens last, from a machine-learned potential, ±0.004 eV):

**CC(C)c1ccc(N(C)CNC(=O)Nc2ccccc2)cc1C#N**

conformer	shape	ΔE (eV)
1	C1-C2-C4-C5 25°; C6-C7-N8-C9 -6°; C7-N8-C10-N11 52°; N8-C10-N11-C12 68°; C10-N11-C12-O13 27°	0.000
2	C1-C2-C4-C5 65°; C6-C7-N8-C9 12°; C7-N8-C10-N11 -64°; N8-C10-N11-C12 -80°; C10-N11-C12-O13 -12°	0.076
3	C1-C2-C4-C5 78°; C6-C7-N8-C9 172°; C7-N8-C10-N11 152°; N8-C10-N11-C12 -78°; C10-N11-C12-O13 -148°	0.082
4	C1-C2-C4-C5 58°; C6-C7-N8-C9 6°; C7-N8-C10-N11 -155°; N8-C10-N11-C12 78°; C10-N11-C12-O13 150°	0.109
5	C1-C2-C4-C5 -117°; C6-C7-N8-C9 170°; C7-N8-C10-N11 65°; N8-C10-N11-C12 83°; C10-N11-C12-O13 12°	0.118

**CC(C)c1ccc(/N=C/N2CCCSC2)nc1N(C)C**

conformer	shape	ΔE (eV)
1	C1-C2-C4-C5 65°; C6-C7-N8-C9 175°; N8-C9-N10-C11 11°; N16-C17-N18-C19 17°	0.000
2	C1-C2-C4-C5 63°; C6-C7-N8-C9 167°; N8-C9-N10-C11 -12°; N16-C17-N18-C19 17°	0.006
3	C1-C2-C4-C5 -58°; C6-C7-N8-C9 -167°; N8-C9-N10-C11 166°; N16-C17-N18-C19 -111°	0.025
4	C1-C2-C4-C5 117°; C6-C7-N8-C9 -168°; N8-C9-N10-C11 -10°; N16-C17-N18-C19 61°	0.096
5	C1-C2-C4-C5 -117°; C6-C7-N8-C9 -164°; N8-C9-N10-C11 12°; N16-C17-N18-C19 63°	0.104

**CC(C)c1ccc(/N=C\N2CCCSC2)nc1N(C)C**

conformer	shape	ΔE (eV)
1	C1-C2-C4-C5 58°; C6-C7-N8-C9 101°; N8-C9-N10-C11 15°; N16-C17-N18-C19 -18°	0.000
2	C1-C2-C4-C5 64°; C6-C7-N8-C9 107°; N8-C9-N10-C11 -163°; N16-C17-N18-C19 15°	0.013
3	C1-C2-C4-C5 30°; C6-C7-N8-C9 112°; N8-C9-N10-C11 -18°; N16-C17-N18-C19 21°	0.044
4	C1-C2-C4-C5 -120°; C6-C7-N8-C9 94°; N8-C9-N10-C11 18°; N16-C17-N18-C19 62°	0.104